**Proton affinities (calculated, gas phase, 298.15 K, ±0.5 kcal/mol)**

CS(=O)(=O)C1CC(F)C(=O)O1:

{"ion_formed": "CS(=O)(=O)C1CC(F)C(=[OH+])O1", "atom": "O", "proton_affinity_kcal_per_mol": 187.5}
{"ion_formed": "CS(=O)(=[OH+])C1CC(F)C(=O)O1", "atom": "O", "proton_affinity_kcal_per_mol": 182.9}
{"ion_formed": "CS(=O)(=O)C1CC(F)C(=O)[OH+]1", "atom": "O", "proton_affinity_kcal_per_mol": 171.1}

C=CC(OC(C)=N)C(C)C:

{"ion_formed": "C=CC(OC(C)=[NH2+])C(C)C", "atom": "N", "proton_affinity_kcal_per_mol": 231.0}
{"ion_formed": "C=CC([OH+]C(C)=N)C(C)C", "atom": "O", "proton_affinity_kcal_per_mol": 192.0}

CSCOc1cccc(CO)c1:

{"ion_formed": "C[SH+]COc1cccc(CO)c1", "atom": "S", "proton_affinity_kcal_per_mol": 200.4}
{"ion_formed": "CSCOc1cccc(C[OH2+])c1", "atom": "O", "proton_affinity_kcal_per_mol": 196.0}
{"ion_formed": "CSC[OH+]c1cccc(CO)c1", "atom": "O", "proton_affinity_kcal_per_mol": 195.8}

CC(C)(CO)C1CC1:

{"ion_formed": "CC(C)(C[OH2+])C1CC1", "atom": "O", "proton_affinity_kcal_per_mol": 196.1}

NC1CCC(Cc2ccccc2)C1:

{"ion_formed": "[NH3+]C1CCC(Cc2ccccc2)C1", "atom": "N", "proton_affinity_kcal_per_mol": 232.6}

CCc1nc(N(C)C)co1:

{"ion_formed": "CCc1[nH+]c(N(C)C)co1", "atom": "N", "proton_affinity_kcal_per_mol": 222.6}
{"ion_formed": "CCc1nc([NH+](C)C)co1", "atom": "N", "proton_affinity_kcal_per_mol": 221.7}

C[Si](C)(C)CC(=O)CC(O)CO:

{"ion_formed": "C[Si](C)(C)CC(=[OH+])CC(O)CO", "atom": "O", "proton_affinity_kcal_per_mol": 218.7}